Geometry (calculated, gas phase, Å, at the energy minimum):

20
C8H8F3P
P -0.9650 -1.8595 -0.2339
H -2.5092 0.5539 0.0129
C -0.1842 2.1763 1.8181
H -0.1869 -2.5276 -2.4277
C 1.1684 -0.9789 -1.9286
C -1.3682 1.9719 1.1334
F 0.0224 3.3602 2.4124
H -0.8770 -0.9091 -2.4593
C -0.2121 -1.5710 -1.9034
H 1.2379 0.0037 -1.4658
F 2.0535 -1.7993 -1.2973
C 0.7923 1.2015 1.9170
C 0.5732 -0.0220 1.2951
H 0.1164 -2.5792 0.3133
H 1.3346 -0.7877 1.3531
H 1.7002 1.4050 2.4649
C -0.6097 -0.2707 0.5916
F 1.5960 -0.8633 -3.2171
H -2.1062 2.7586 1.0905
C -1.5765 0.7372 0.5307
SMILES: Fc1ccc([P@@H]CC(F)F)cc1

20
C7H10FPSi
C -1.1912 -0.5597 0.6681
H -0.0753 1.4431 2.1957
H -1.7986 0.2048 1.1333
C -1.8153 -1.5796 -0.0418
H 2.0363 -1.5051 0.2724
Si 0.0870 2.4613 -0.8113
C 0.3539 -2.5289 -0.5556
H 0.9301 -3.3077 -1.0325
C 1.4750 2.0065 0.3578
P 1.0828 0.7959 1.7075
C 0.9584 -1.5116 0.1723
C 0.2007 -0.5069 0.7819
H 2.3177 1.5984 -0.2056
H -2.8898 -1.6319 -0.1347
H -0.2417 1.3379 -1.7084
H 0.4810 3.6226 -1.6368
F -1.6208 -3.5254 -1.3378
H -1.1158 2.8218 -0.0316
C -1.0264 -2.5407 -0.6460
H 1.8520 2.9053 0.8531
SMILES: Fc1ccc([P@@H]C[SiH3])cc1

15
C3H7BNO2P
C -1.5954 0.2882 0.8617
H -2.0079 1.2692 0.6251
H 1.7545 -2.2458 -0.8579
O 1.7190 -0.2428 -2.1732
O 1.5656 -1.5428 -0.2303
H 0.2028 -0.5343 1.7477
C -0.1855 0.4368 1.4410
B 1.4487 -0.3367 -0.8427
H 1.5593 0.6220 -2.5495
P 1.0954 1.1744 0.3143
H -0.2541 1.0572 2.3335
N -1.6457 -1.1342 -1.3373
H -2.2602 -0.1768 1.5904
H 0.2344 1.8779 -0.5602
C -1.6309 -0.5123 -0.3626
SMILES: N#CCC[P@@H]B(O)O

21
C7H12NP
H 2.8167 0.5494 -0.2836
C 1.9898 1.2104 -0.0187
N -0.3254 2.5057 2.2593
C -1.2846 -1.0640 -1.7161
C 0.5388 1.8206 1.9122
H 0.6901 -1.4014 -0.8653
C -1.0016 -0.8348 0.4068
C 1.6272 0.9605 1.4493
H -1.8618 -0.1956 -2.0366
H 1.3235 -0.0748 1.5972
H 2.4921 1.1403 2.0890
H -0.3002 1.8071 -0.7209
C -1.9121 -1.7201 -0.4686
H 2.3586 2.2300 -0.1396
C -0.0850 -0.6309 -0.8328
H -1.0720 -1.6867 -2.5816
H -0.5646 -1.2870 1.2954
H -2.9868 -1.6270 -0.3346
P 0.6804 0.9709 -1.3033
H -1.6313 -2.7694 -0.3943
H -1.4919 0.0969 0.6866
SMILES: N#CCC[P@@H]C1CCC1

17
C5H8NO2P
O 1.9695 1.0300 -0.0948
H 0.1571 -1.8102 -2.1622
H 2.6259 2.0950 1.8014
H -0.4254 -2.5340 0.1130
O 1.6640 2.0475 1.8760
H -0.7328 1.8932 1.4735
C 0.0216 -1.5469 -0.0194
P -0.6405 -0.5236 1.3706
H 1.0933 -1.6594 0.1429
C -0.1889 -1.0560 -1.4555
H 0.4030 -0.1579 -1.6282
C 1.2256 1.4136 0.7750
C -0.2548 1.2051 0.7805
H -0.6386 1.3716 -0.2232
C -1.5903 -0.7595 -1.7495
N -2.7029 -0.5117 -1.9451
H -1.9859 -0.4969 0.9449
SMILES: N#CCC[P@@H]CC(=O)O

14
C4H7ClNP
C -0.8230 -1.4349 1.0858
H 0.5094 1.7247 -1.7138
Cl 1.6844 1.9054 1.0734
P -0.4518 1.0287 -0.9524
H 0.2228 -2.6335 -0.2528
H -0.5558 1.3097 1.4652
H -0.4140 2.8571 0.6199
N -1.1826 -1.1709 2.1524
H -1.2340 -1.8862 -0.8976
H 1.3976 -0.4318 -0.2613
C -0.0532 1.8325 0.6560
C -0.3573 -1.7116 -0.2741
C 0.4847 -0.5635 -0.8412
H 0.7728 -0.8257 -1.8594
SMILES: N#CCC[P@@H]CCl